Tautomeric equilibria, calculated (gas phase, 298.15 K, ±1.5 kJ/mol):

tautomer A	tautomer B	ΔH (A to B) (kJ/mol)	ΔG (A to B) (kJ/mol)	B at equilibrium (%)
Oc1ccc(Cl)nn1	O=c1ccc(Cl)n[nH]1	-21	-22	>99
Sc1ccc(Br)nn1	S=c1ccc(Br)n[nH]1	-15	-14	>99
Sc1ccc(Cl)nn1	S=c1ccc(Cl)n[nH]1	-15	-14	>99
Sc1ccc(S)nn1	S=c1ccc(=S)[nH][nH]1	28	25	<1
Sc1ccc(S)nn1	S=c1ccc(S)n[nH]1	-15	-15	>99
Sc1cccnn1	S=c1cccn[nH]1	-20	-19	>99
Sc1cccnn1	S=C1CC=CN=N1	135	135	<1
C#Cc1cc(N)no1	C#Cc1cc(=N)[nH]o1	84	84	<1
C#Cc1cc(S)no1	C#Cc1cc(=S)[nH]o1	42	44	<1
C=Cc1cc(O)no1	C=Cc1cc(=O)[nH]o1	18	18	<1
CC(=O)c1cc(N)on1	C=C(O)c1cc(N)on1	40	44	<1
CC(=O)c1cc(N)on1	CC(=O)c1cc(=N)o[nH]1	84	86	<1
CC(=O)c1cc(N)on1	CC(=O)C1=NOC(=N)C1	39	39	<1
CC(=O)c1cc(N)on1	C=C(O)c1cc(=N)o[nH]1	118	122	<1
CC(C)c1cc(N)no1	CC(C)c1cc(=N)[nH]o1	77	78	<1
CC(C)c1cc(O)on1	CC(C)c1cc(=O)o[nH]1	-1	0	46
CC(C)c1cc(O)on1	CC(C)C1=NOC(=O)C1	-23	-24	>99
CC(C)c1cc(S)no1	CC(C)c1cc(=S)[nH]o1	36	37	<1